**Heats of reaction, calculated (gas phase, 298.15 K, machine-learned potential, ±0.6 kcal/mol)**

reaction,ΔH (kcal/mol)
CC(=O)C=COC(F)(F)F + Br -> CC(=O)C(Br)COC(F)(F)F,-13.0
CC(=O)C=COC(F)(F)F + CN -> CN=C(C)C=COC(F)(F)F + O,-0.6
CC(=O)C=COC(F)(F)F + CO -> COC(C)(O)C=COC(F)(F)F,-7.3
CC(=O)C=COC(F)(F)F + NO -> CC(C=COC(F)(F)F)=NO + O,-11.6
CC(=O)C=CP(C)C + [H][H] -> CC(=O)CCP(C)C,-27.2
CC(=O)C=CP(C)C + BrBr -> CC(=O)C(Br)C(Br)P(C)C,-24.4
CC(=O)C=CP(C)C + CO -> COC(C)(O)C=CP(C)C,-6.7
CC(=O)C=CP(C)C + Cl -> CC(=O)C(Cl)CP(C)C,-11.1